Tautomers (computed, gas phase, 298.15 K, machine-learned potential, ±0.9 kcal/mol):

| tautomer A | tautomer B | ΔH (A to B) (kcal/mol) | ΔG (A to B) (kcal/mol) |
| --- | --- | --- | --- |
| OC(O)=C1CCCC(c2ccccc2)O1 | O=C(O)C1CCCC(c2ccccc2)O1 | -22.4 | -21.4 |
| C1=CC(=CCCC2CCCCc3c2ccc2ccccc32)NC=N1 | c1ccc2c3c(ccc2c1)C(CCCc1ccncn1)CCCC3 | -15.3 | -15.4 |
| C1=CC(=CCCC2CCCCc3c2ccc2ccccc32)N=CN1 | c1ccc2c3c(ccc2c1)C(CCCc1ccncn1)CCCC3 | -18.2 | -17.6 |
| C=C(O)Nc1cscc1C(=C)O | CC(=O)Nc1cscc1C(C)=O | -42.2 | -42.9 |
| C=C(O)Nc1cscc1C(C)=O | CC(=O)Nc1cscc1C(C)=O | -26.6 | -27.2 |
| CC(=O)c1cscc1N=C(C)O | CC(=O)Nc1cscc1C(C)=O | -16.6 | -16.9 |
| C=C(O)c1cscc1N=C(C)O | CC(=O)Nc1cscc1C(C)=O | -26.6 | -27.6 |
| NCc1ncc(NC(=O)N(C(O)=CCl)c2ccccc2)[nH]1 | NCc1ncc(NC(=O)N(C(=O)CCl)c2ccccc2)[nH]1 | -17.9 | -17.6 |
| NCc1ncc(N=C(O)N(C(O)=CCl)c2ccccc2)[nH]1 | NCc1ncc(NC(=O)N(C(=O)CCl)c2ccccc2)[nH]1 | -31.7 | -31.7 |
| NCc1nc(NC(=O)N(C(=O)CCl)c2ccccc2)c[nH]1 | NCc1ncc(NC(=O)N(C(=O)CCl)c2ccccc2)[nH]1 | 2.8 | 2.8 |
| NCc1nc(NC(=O)N(C(O)=CCl)c2ccccc2)c[nH]1 | NCc1ncc(NC(=O)N(C(=O)CCl)c2ccccc2)[nH]1 | -16.7 | -16.2 |